Bonds broken and formed, computed (isolated molecules, 298.15 K, bond dissociation enthalpies in kJ/mol, from a machine-learned potential, ±2 kJ/mol)

N#CCOC(=N)CC1CO1 + Cl (hydrogen chloride) -> N#CC(Cl)OC(=N)CC1CO1 + [H][H] (hydrogen): ΔH 81.2 kJ/mol
  broken: C-H in N#CCOC(=N)CC1CO1 377.4, Cl-H in Cl (hydrogen chloride) 431.1
  formed: C-Cl in N#CC(Cl)OC(=N)CC1CO1 291.9, H-H in [H][H] (hydrogen) 435.4